Calculated isomers (gas phase, 298.15 K)

C9H12N4OS2 (±0.03 eV)

{"isomer": "C#C[C@@H](N[C@@]1(O)CCCSC1)c1nnns1", "delta_h_relative_to_the_lowest_isomer_listed_ev": 0.000}
{"isomer": "ONCS[C@@H]1CSC[C@H]1C#Cc1ncn[nH]1", "delta_h_relative_to_the_lowest_isomer_listed_ev": 0.426}

C11H7NO3 (±0.03 eV)

{"isomer": "O=Cc1ccc2ccc(C(=O)O)nc2c1", "delta_h_relative_to_the_lowest_isomer_listed_ev": 0.000}
{"isomer": "c1coc(-c2cc(-c3ccco3)on2)c1", "delta_h_relative_to_the_lowest_isomer_listed_ev": 3.334}

C10H12O2 (±0.02 eV)

{"isomer": "CC(=O)CCc1cccc(O)c1", "delta_h_relative_to_the_lowest_isomer_listed_ev": 0.000}
{"isomer": "O=CCCc1cccc(CO)c1", "delta_h_relative_to_the_lowest_isomer_listed_ev": 0.546}
{"isomer": "COc1cccc(CCC=O)c1", "delta_h_relative_to_the_lowest_isomer_listed_ev": 0.791}
{"isomer": "OC/C=C/c1cccc(CO)c1", "delta_h_relative_to_the_lowest_isomer_listed_ev": 0.981}
{"isomer": "COCc1cccc(CC=O)c1", "delta_h_relative_to_the_lowest_isomer_listed_ev": 0.994}
{"isomer": "CO/C=C/c1cccc(CO)c1", "delta_h_relative_to_the_lowest_isomer_listed_ev": 1.253}

C6H8F3NO (±0.009 eV)

{"isomer": "C=C(/C=C/OC(F)(F)F)CN", "delta_h_relative_to_the_lowest_isomer_listed_ev": 0.000}
{"isomer": "C=C(/C=C\\OC(F)(F)F)CN", "delta_h_relative_to_the_lowest_isomer_listed_ev": 0.053}

C21H35FN2 (±0.015 eV)

{"isomer": "CN(C1CCCCCC1)[C@@H]1C[C@@H]2C[C@@H](C#N)CCCC[C@H]2C[C@H]1F", "delta_h_relative_to_the_lowest_isomer_listed_ev": 0.000}
{"isomer": "CN(C1CCCCCC1)[C@@H]1C[C@@H]2C[C@H](C#N)CCCC[C@@H]2C[C@@H]1F", "delta_h_relative_to_the_lowest_isomer_listed_ev": 0.087}
{"isomer": "CN(C1CCCCCC1)[C@@H]1C[C@@H]2C[C@@H](C#N)CCCC[C@H]2C[C@@H]1F", "delta_h_relative_to_the_lowest_isomer_listed_ev": 0.120}
{"isomer": "CN(C1CCCCCC1)[C@@H]1C[C@@H]2C[C@@H](C#N)CCCC[C@@H]2C[C@H]1F", "delta_h_relative_to_the_lowest_isomer_listed_ev": 0.174}

C6H12N2O (±0.008 eV)

{"isomer": "NC(=O)[C@@H]1CCC[C@H]1N", "delta_h_relative_to_the_lowest_isomer_listed_ev": 0.000}
{"isomer": "NC(=O)[C@@H]1CCC[C@@H]1N", "delta_h_relative_to_the_lowest_isomer_listed_ev": 0.094}